## Computed enthalpies of isomers of C11H13N5O4S2 (isolated molecules, 298.15 K, ±0.3 kcal/mol)

isomer: ΔH relative to the lowest isomer listed (kcal/mol)
COC(=O)CSC[C@H](c1nnsn1)[C@H]1[C@@H](C(=O)O)CN1C#N: 0.0
COC(=O)CSC[C@H](c1nnsn1)[C@@H]1[C@@H](C(=O)O)CN1C#N: 0.9
COC(=O)CSC[C@H](c1nnsn1)[C@H]1[C@H](C(=O)O)CN1C#N: 2.3
COC(=O)CSC[C@H](c1nnsn1)[C@@H]1[C@H](C(=O)O)CN1C#N: 3.6